A relaxed molecule, calculated positions (bohr). Atoms in the order of the SMILES, hydrogens last

## COC(=O)[C@@H](O)/C=C\C(C)=O

atom x y z
C1 4.310 0.001 -4.198
O2 2.576 0.092 -2.118
C3 3.188 1.724 -0.320
O4 5.013 3.094 -0.367
C5 1.361 1.699 1.902
O6 2.055 3.625 3.597
C7 -1.304 2.144 1.050
C8 -3.117 0.415 0.700
C9 -2.851 -2.345 1.128
C10 -5.286 -3.817 1.160
O11 -0.820 -3.371 1.451
H12 3.521 -1.365 -5.505
H13 6.163 -0.598 -3.548
H14 4.462 1.852 -5.076
H15 1.524 -0.162 2.776
H16 3.629 4.307 2.973
H17 -1.752 4.122 0.767
H18 -4.978 1.063 0.146
H19 -6.545 -3.066 2.608
H20 -6.248 -3.613 -0.650
H21 -4.899 -5.797 1.526

C5 [C@@H]: H15, O6, C7 clockwise seen from C3
C7=C8 Z: C5 and C9 on the same side